## Computed bond lengths and angles (isolated molecules, atoms numbered as in the SMILES, hydrogens last)

### c1cc(O[C@H]2CC[C@H]3COC[C@@H]32)c[nH]1

{"bond": "C1:C2", "length_angstrom": 1.373}
{"bond": "C2:C3", "length_angstrom": 1.419}
{"bond": "C3-O4", "length_angstrom": 1.359}
{"bond": "O4-C5", "length_angstrom": 1.417}
{"bond": "C5-C6", "length_angstrom": 1.552}
{"bond": "C6-C7", "length_angstrom": 1.551}
{"bond": "C7-C8", "length_angstrom": 1.518}
{"bond": "C8-C9", "length_angstrom": 1.509}
{"bond": "C9-O10", "length_angstrom": 1.441}
{"bond": "O10-C11", "length_angstrom": 1.442}
{"bond": "C11-C12", "length_angstrom": 1.511}
{"bond": "C3:C13", "length_angstrom": 1.377}
{"bond": "C13:N14", "length_angstrom": 1.379}
{"bond": "N14:C1", "length_angstrom": 1.363}
{"bond": "C12-C5", "length_angstrom": 1.521}
{"bond": "C12-C8", "length_angstrom": 1.521}

{"angle": "C2-C1-N14", "value_degrees": 108.3}
{"angle": "C1-C2-C3", "value_degrees": 106.7}
{"angle": "C2-C3-O4", "value_degrees": 122.0}
{"angle": "C2-C3-C13", "value_degrees": 108.3}
{"angle": "O4-C3-C13", "value_degrees": 129.7}
{"angle": "C3-O4-C5", "value_degrees": 115.8}
{"angle": "O4-C5-C6", "value_degrees": 107.8}
{"angle": "O4-C5-C12", "value_degrees": 114.7}
{"angle": "C6-C5-C12", "value_degrees": 103.1}
{"angle": "C5-C6-C7", "value_degrees": 107.1}
{"angle": "C6-C7-C8", "value_degrees": 101.7}
{"angle": "C7-C8-C9", "value_degrees": 127.1}
{"angle": "C7-C8-C12", "value_degrees": 102.3}
{"angle": "C9-C8-C12", "value_degrees": 100.5}

### CC(C)c1nc(S)nn1CC[C@H]1CCCC[C@H]2CCC[C@H]21

{"bond": "C1-C2", "length_angstrom": 1.527}
{"bond": "C2-C3", "length_angstrom": 1.529}
{"bond": "C2-C4", "length_angstrom": 1.494}
{"bond": "C4:N5", "length_angstrom": 1.328}
{"bond": "N5:C6", "length_angstrom": 1.356}
{"bond": "C6-S7", "length_angstrom": 1.749}
{"bond": "C6:N8", "length_angstrom": 1.321}
{"bond": "N8:N9", "length_angstrom": 1.363}
{"bond": "N9-C10", "length_angstrom": 1.453}
{"bond": "C10-C11", "length_angstrom": 1.525}
{"bond": "C11-C12", "length_angstrom": 1.532}
{"bond": "C12-C13", "length_angstrom": 1.534}
{"bond": "C13-C14", "length_angstrom": 1.528}
{"bond": "C14-C15", "length_angstrom": 1.530}
{"bond": "C15-C16", "length_angstrom": 1.529}
{"bond": "C16-C17", "length_angstrom": 1.531}
{"bond": "C17-C18", "length_angstrom": 1.531}
{"bond": "C18-C19", "length_angstrom": 1.531}
{"bond": "C19-C20", "length_angstrom": 1.542}
{"bond": "C20-C21", "length_angstrom": 1.550}
{"bond": "N9:C4", "length_angstrom": 1.343}
{"bond": "C21-C12", "length_angstrom": 1.535}
{"bond": "C21-C17", "length_angstrom": 1.543}

{"angle": "C1-C2-C3", "value_degrees": 110.9}
{"angle": "C1-C2-C4", "value_degrees": 110.2}
{"angle": "C3-C2-C4", "value_degrees": 109.9}
{"angle": "C2-C4-N5", "value_degrees": 124.8}
{"angle": "C2-C4-N9", "value_degrees": 125.1}
{"angle": "N5-C4-N9", "value_degrees": 110.1}
{"angle": "C4-N5-C6", "value_degrees": 102.6}
{"angle": "N5-C6-S7", "value_degrees": 123.8}
{"angle": "N5-C6-N8", "value_degrees": 115.5}
{"angle": "S7-C6-N8", "value_degrees": 120.7}
{"angle": "C6-N8-N9", "value_degrees": 101.9}
{"angle": "N8-N9-C10", "value_degrees": 119.7}
{"angle": "N8-N9-C4", "value_degrees": 110.0}
{"angle": "C10-N9-C4", "value_degrees": 129.9}

### CC(C)c1nc(S)nn1CC[C@H]1CCCC[C@@H]2CCC[C@H]21

{"bond": "C1-C2", "length_angstrom": 1.529}
{"bond": "C2-C3", "length_angstrom": 1.527}
{"bond": "C2-C4", "length_angstrom": 1.495}
{"bond": "C4:N5", "length_angstrom": 1.328}
{"bond": "N5:C6", "length_angstrom": 1.356}
{"bond": "C6-S7", "length_angstrom": 1.749}
{"bond": "C6:N8", "length_angstrom": 1.321}
{"bond": "N8:N9", "length_angstrom": 1.363}
{"bond": "N9-C10", "length_angstrom": 1.452}
{"bond": "C10-C11", "length_angstrom": 1.524}
{"bond": "C11-C12", "length_angstrom": 1.535}
{"bond": "C12-C13", "length_angstrom": 1.532}
{"bond": "C13-C14", "length_angstrom": 1.532}
{"bond": "C14-C15", "length_angstrom": 1.532}
{"bond": "C15-C16", "length_angstrom": 1.533}
{"bond": "C16-C17", "length_angstrom": 1.524}
{"bond": "C17-C18", "length_angstrom": 1.530}
{"bond": "C18-C19", "length_angstrom": 1.525}
{"bond": "C19-C20", "length_angstrom": 1.533}
{"bond": "C20-C21", "length_angstrom": 1.551}
{"bond": "N9:C4", "length_angstrom": 1.343}
{"bond": "C21-C12", "length_angstrom": 1.534}
{"bond": "C21-C17", "length_angstrom": 1.544}

{"angle": "C1-C2-C3", "value_degrees": 111.0}
{"angle": "C1-C2-C4", "value_degrees": 109.6}
{"angle": "C3-C2-C4", "value_degrees": 110.3}
{"angle": "C2-C4-N5", "value_degrees": 124.8}
{"angle": "C2-C4-N9", "value_degrees": 125.2}
{"angle": "N5-C4-N9", "value_degrees": 110.0}
{"angle": "C4-N5-C6", "value_degrees": 102.6}
{"angle": "N5-C6-S7", "value_degrees": 123.8}
{"angle": "N5-C6-N8", "value_degrees": 115.5}
{"angle": "S7-C6-N8", "value_degrees": 120.7}
{"angle": "C6-N8-N9", "value_degrees": 101.9}
{"angle": "N8-N9-C10", "value_degrees": 120.2}
{"angle": "N8-N9-C4", "value_degrees": 110.0}
{"angle": "C10-N9-C4", "value_degrees": 129.7}

### C=CCOC(=S)CS

{"bond": "C1=C2", "length_angstrom": 1.331}
{"bond": "C2-C3", "length_angstrom": 1.488}
{"bond": "C3-O4", "length_angstrom": 1.441}
{"bond": "O4-C5", "length_angstrom": 1.326}
{"bond": "C5=S6", "length_angstrom": 1.631}
{"bond": "C5-C7", "length_angstrom": 1.500}
{"bond": "C7-S8", "length_angstrom": 1.816}

{"angle": "C1-C2-C3", "value_degrees": 122.7}
{"angle": "C2-C3-O4", "value_degrees": 107.2}
{"angle": "C3-O4-C5", "value_degrees": 117.8}
{"angle": "O4-C5-S6", "value_degrees": 126.3}
{"angle": "O4-C5-C7", "value_degrees": 110.4}
{"angle": "S6-C5-C7", "value_degrees": 123.3}
{"angle": "C5-C7-S8", "value_degrees": 110.5}